**Deprotonation enthalpies, computed (gas phase, 298.15 K, ±1.9 kJ/mol)**

NCC=CCC=O:

| ion formed | atom | deprotonation enthalpy (kJ/mol) |
| --- | --- | --- |
| NCC=C[CH-]C=O | C | 1462.1 |
| [NH-]CC=CCC=O | N | 1623.2 |

CC(=O)OC=CC=CO:

| ion formed | atom | deprotonation enthalpy (kJ/mol) |
| --- | --- | --- |
| CC(=O)OC=CC=C[O-] | O | 1428.0 |
| [CH2-]C(=O)OC=CC=CO | C | 1502.7 |